Calculated positions (Å), a relaxed molecule. Atoms in the order of the SMILES, hydrogens last

atom x y z
C1 -1.052 -1.108 -1.599
C2 -0.101 -0.300 -1.127
C3 1.236 -0.124 -1.779
C4 -0.306 0.490 0.113
N5 -1.470 0.217 0.929
C6 -0.161 -0.165 1.462
C7 0.407 0.678 2.537
O8 -0.018 1.783 2.792
H9 -2.000 -1.191 -1.089
H10 -0.890 -1.691 -2.495
H11 1.315 -0.724 -2.681
H12 1.403 0.922 -2.044
H13 2.041 -0.411 -1.099
H14 0.044 1.518 0.086
H15 -1.742 1.075 1.404
H16 0.044 -1.226 1.491
H17 1.253 0.255 3.099

SMILES: C=C(C)[C@H]1N[C@@H]1C=O